# Conformers, computed (isolated molecules, atoms numbered as in the SMILES, hydrogens last, machine-learned potential, ±0.004 eV)

## CC(C)(C)[C@H]1CCN[C@@H](NS(=O)(=O)c2cccs2)C1

conformer: shape | energy above the lowest (eV)
1: C1-C2-C5-C6 172°; N8-C9-N10-S11 -166°; C9-N10-S11-O12 -62°; N10-S11-C14-C15 -97°; C2 on C5 equatorial; N10 on C9 equatorial | 0.000
2: C1-C2-C5-C6 -66°; N8-C9-N10-S11 -170°; C9-N10-S11-O12 154°; N10-S11-C14-C15 -58°; C2 on C5 equatorial; N10 on C9 equatorial | 0.027
3: C1-C2-C5-C6 -66°; N8-C9-N10-S11 -76°; C9-N10-S11-O12 -20°; N10-S11-C14-C15 -97°; C2 on C5 equatorial; N10 on C9 equatorial | 0.041
4: C1-C2-C5-C6 176°; N8-C9-N10-S11 85°; C9-N10-S11-O12 -169°; N10-S11-C14-C15 -75°; C2 on C5 equatorial; N10 on C9 equatorial | 0.045
5: C1-C2-C5-C6 173°; N8-C9-N10-S11 -131°; C9-N10-S11-O12 -175°; N10-S11-C14-C15 -85°; C2 on C5 equatorial; N10 on C9 equatorial | 0.079

## CC(C)(C)[C@H]1CCN[C@@H]([Si](C)(C)C)C1

1: C1-C2-C5-C6 61°; N8-C9-Si10-C11 174°; C2 on C5 equatorial; Si10 on C9 equatorial | 0.000
2: C1-C2-C5-C6 -175°; N8-C9-Si10-C11 -53° | 0.245

## CC(C)(C)[C@H]1CCNc2c(S)sc(C(=O)Oc3nnsn3)c21

1: C1-C2-C5-C6 46°; C9-C10-S11-H38 86°; S12-C13-C14-O15 -169°; C13-C14-O16-C17 176°; C14-O16-C17-N18 -76° | 0.000
2: C1-C2-C5-C6 163°; C9-C10-S11-H38 84°; S12-C13-C14-O15 -169°; C13-C14-O16-C17 -174°; C14-O16-C17-N18 77° | 0.001
3: C1-C2-C5-C6 163°; C9-C10-S11-H38 -99°; S12-C13-C14-O15 -169°; C13-C14-O16-C17 -173°; C14-O16-C17-N18 78° | 0.013
4: C1-C2-C5-C6 162°; C9-C10-S11-H38 87°; S12-C13-C14-O15 16°; C13-C14-O16-C17 178°; C14-O16-C17-N18 -82° | 0.054
5: C1-C2-C5-C6 162°; C9-C10-S11-H38 -97°; S12-C13-C14-O15 15°; C13-C14-O16-C17 -177°; C14-O16-C17-N18 82° | 0.061

## CC(C)(C)[C@H]1CCO[C@H](/N=C/c2cncnn2)C1

1: C1-C2-C5-C6 59°; O8-C9-N10-C11 125°; N10-C11-C12-C13 1°; C2 on C5 equatorial; N10 on C9 axial | 0.000
2: C1-C2-C5-C6 50°; O8-C9-N10-C11 -8°; N10-C11-C12-C13 -2° | 0.117
3: C1-C2-C5-C6 168°; O8-C9-N10-C11 -3°; N10-C11-C12-C13 1° | 0.153
4: C1-C2-C5-C6 66°; O8-C9-N10-C11 125°; N10-C11-C12-C13 6° | 0.203